Computed conformers (isolated molecules, atoms numbered as in the SMILES, hydrogens last, machine-learned potential, ±0.4 kJ/mol)

N#C[C@H]1C[C@@H](C(=O)Nc2csnn2)CCN(/C=N\O)C1

conformer	shape	energy above the lowest (kJ/mol)
1	C4-C5-C6-O7 24°; C5-C6-N8-C9 -174°; C6-N8-C9-C10 -5°; C15-N16-C17-N18 -9°; C17-N18-O19-H32 174°	0.00
2	C4-C5-C6-O7 58°; C5-C6-N8-C9 -179°; C6-N8-C9-C10 -2°; C15-N16-C17-N18 -171°; C17-N18-O19-H32 179°	3.69
3	C4-C5-C6-O7 -116°; C5-C6-N8-C9 179°; C6-N8-C9-C10 1°; C15-N16-C17-N18 -172°; C17-N18-O19-H32 178°	9.50
4	C4-C5-C6-O7 74°; C5-C6-N8-C9 177°; C6-N8-C9-C10 0°; C15-N16-C17-N18 -178°; C17-N18-O19-H32 -165°	12.79

NC(=O)CC[C@H](Br)C1CC1

conformer	shape	energy above the lowest (kJ/mol)
1	H11-N1-C2-O3 173°; N1-C2-C4-C5 160°; C2-C4-C5-C6 -63°; C4-C5-C6-Br7 -63°; C5-C6-C8-C9 -156°	0.00
2	H11-N1-C2-O3 8°; N1-C2-C4-C5 -168°; C2-C4-C5-C6 63°; C4-C5-C6-Br7 177°; C5-C6-C8-C9 -163°	5.95
3	H11-N1-C2-O3 5°; N1-C2-C4-C5 159°; C2-C4-C5-C6 -63°; C4-C5-C6-Br7 -61°; C5-C6-C8-C9 156°	7.14
4	H11-N1-C2-O3 -7°; N1-C2-C4-C5 -177°; C2-C4-C5-C6 -175°; C4-C5-C6-Br7 -63°; C5-C6-C8-C9 -89°	7.38
5	H11-N1-C2-O3 -180°; N1-C2-C4-C5 105°; C2-C4-C5-C6 68°; C4-C5-C6-Br7 -174°; C5-C6-C8-C9 -94°	7.44

CSN1CC[C@H](C(C)=O)CC1=O

conformer	shape	energy above the lowest (kJ/mol)
1	C1-S2-N3-C4 -98°; C5-C6-C7-C8 175°	0.00
2	C1-S2-N3-C4 109°; C5-C6-C7-C8 174°	0.80
3	C1-S2-N3-C4 110°; C5-C6-C7-C8 94°	1.47
4	C1-S2-N3-C4 -108°; C5-C6-C7-C8 -163°	2.04
5	C1-S2-N3-C4 -96°; C5-C6-C7-C8 -81°	4.72

COCNc1cccc([N+](=O)[O-])c1

conformer	shape	energy above the lowest (kJ/mol)
1	C1-O2-C3-N4 -64°; O2-C3-N4-C5 -60°; C3-N4-C5-C6 -8°; C8-C9-N10-O11 178°	0.00
2	C1-O2-C3-N4 -65°; O2-C3-N4-C5 -79°; C3-N4-C5-C6 20°; C8-C9-N10-O11 1°	0.08
3	C1-O2-C3-N4 -65°; O2-C3-N4-C5 -78°; C3-N4-C5-C6 -164°; C8-C9-N10-O11 -2°	1.67
4	C1-O2-C3-N4 174°; O2-C3-N4-C5 -65°; C3-N4-C5-C6 169°; C8-C9-N10-O11 0°	2.41
5	C1-O2-C3-N4 177°; O2-C3-N4-C5 -65°; C3-N4-C5-C6 -13°; C8-C9-N10-O11 178°	3.74

Cc1nc(CS(=O)(=O)[C@]23CC[C@H]2OCS3)nnc1S

conformer	shape	energy above the lowest (kJ/mol)
1	N3-C4-C5-S6 -77°; C4-C5-S6-O7 176°; C5-S6-C9-C10 -89°; N17-C18-S19-H32 -1°	0.00
2	N3-C4-C5-S6 90°; C4-C5-S6-O7 64°; C5-S6-C9-C10 -65°; N17-C18-S19-H32 1°	4.42
3	N3-C4-C5-S6 89°; C4-C5-S6-O7 -169°; C5-S6-C9-C10 -63°; N17-C18-S19-H32 1°	4.44
4	N3-C4-C5-S6 95°; C4-C5-S6-O7 -50°; C5-S6-C9-C10 -87°; N17-C18-S19-H32 179°	5.48

CN(C)[C@H]1CN(S(C)(=O)=O)CCO1

conformer	shape	energy above the lowest (kJ/mol)
1	C1-N2-C4-C5 170°; C5-N6-S7-C8 -83°; N2 on C4 equatorial; S7 on N6 equatorial	0.00
2	C1-N2-C4-C5 -69°; C5-N6-S7-C8 88°; N2 on C4 equatorial; S7 on N6 axial	0.74
3	C1-N2-C4-C5 -66°; C5-N6-S7-C8 -143°; N2 on C4 equatorial; S7 on N6 equatorial	1.73
4	C1-N2-C4-C5 -65°; C5-N6-S7-C8 -77°; N2 on C4 equatorial; S7 on N6 axial	3.82